**Geometry (computed, gas phase, Å, at the energy minimum)**

27
C8H15ClO2Si
C 1.0544 1.2577 -3.0591
H 0.9554 -1.9686 -2.4179
C 0.2015 1.2535 -0.1451
O -2.1447 -0.8079 2.8207
O 1.5856 1.3980 0.1604
Cl 0.8280 -0.3019 4.9764
H 0.3825 -1.9625 -0.7486
C -0.9377 -0.7406 2.9395
H -1.0392 -1.7377 4.8260
H -2.2206 -0.5046 -1.5180
H 0.3187 -2.2635 3.7945
H -0.2575 2.2325 -0.3425
Si 0.1248 0.2690 -1.7847
H 1.9506 -1.2547 -1.1448
C -0.2758 -1.4152 4.1278
H -2.1618 1.0481 -2.3568
H 1.0146 -0.1251 2.1179
H -1.6583 0.5951 0.8199
C -1.6703 0.0791 -2.2570
H 0.5880 2.2305 -3.2206
C -0.5769 0.5767 0.9162
C -0.0545 -0.0729 1.9652
H 1.6633 1.8730 0.9927
H -1.7585 -0.4344 -3.2157
H 1.0807 0.7363 -4.0170
C 0.9270 -1.3852 -1.4965
H 2.0806 1.4256 -2.7329

Structure: C[Si](C)(C)[C@H](O)/C=C/C(=O)CCl

37
C14H20O2Si
O 0.2976 -0.8417 2.0232
C 1.2940 -3.6829 -3.4988
H -2.2473 3.3331 3.4520
H -3.1600 1.9272 2.9147
C -0.6109 0.8037 4.7146
C 0.6849 0.5444 -2.9481
C -0.8779 -0.0628 1.8112
H -0.6727 -3.6740 -4.3625
C 2.1061 -1.5423 -2.7477
C -2.2487 2.5025 2.7445
H 0.2453 0.1371 4.8164
Si -0.7246 1.4494 2.9712
C -1.0642 0.3636 0.4046
C 0.8166 2.3806 2.4993
H 1.6918 1.7367 2.5878
H -2.2979 2.9231 1.7395
H -1.5075 0.2463 4.9891
H -0.4942 1.6217 5.4269
H 0.3806 1.0290 -3.8737
H 0.9626 3.2452 3.1484
H 2.8875 -0.9436 -2.2970
C 2.2929 -2.9111 -2.9180
C -0.0752 -1.7141 -3.7378
H -2.0262 0.7937 0.1430
H 0.7603 2.7366 1.4702
H 1.5984 1.0177 -2.5836
H 0.8421 -0.1342 -0.3535
O -1.4827 1.2601 -2.2463
C 0.9235 -0.9304 -3.1567
H -1.0000 -1.2463 -4.0512
H 3.2177 -3.3707 -2.5990
H 0.2734 -1.5901 1.4200
H -1.7715 -0.6192 2.1274
C -0.1363 0.2817 -0.5572
C 0.1084 -3.0799 -3.9093
H 1.4368 -4.7456 -3.6330
C -0.4225 0.7557 -1.9307

Structure: C[Si](C)(C)[C@H](O)/C=C/C(=O)Cc1ccccc1

37
C14H20O2Si
H 0.7803 2.7744 0.7669
C -1.1613 3.6401 0.4643
Si 0.9460 -1.5270 -1.9307
H 1.4191 -4.2325 0.3000
H -2.3113 1.3787 3.3717
H 1.6789 0.7550 -1.3122
C -2.9012 2.8495 1.9240
H -1.2179 -0.9242 1.9774
H 0.6134 0.7732 -2.7261
C -0.0861 -2.0594 0.6304
H -3.1988 4.3171 0.3863
C -0.6548 1.9820 2.1503
H -0.5046 -3.3244 -2.8079
H -3.9319 2.8634 2.2495
C -0.5667 -2.2373 -2.7598
C -0.2667 -1.0232 1.4700
H -0.1018 0.5756 3.6678
H -0.6656 -1.8555 -3.7772
C -0.2510 2.8020 1.0949
O 1.1560 -3.7775 -0.5025
C 2.4890 -1.9697 -2.8762
H -0.0647 0.5857 -1.1097
H 2.6059 -3.0518 -2.9292
H 1.2417 1.5864 3.0934
H -0.9092 -2.7564 0.5035
C 0.7799 0.3195 -1.7470
H -1.4754 -1.9723 -2.2171
H 2.0138 -2.0150 0.2484
H 3.3746 -1.5541 -2.3940
H 2.4473 -1.5796 -3.8943
C 0.3437 1.0503 2.7931
H -0.8349 4.2715 -0.3500
C -1.9872 2.0113 2.5550
C 1.0919 -2.3691 -0.2154
C -2.4902 3.6654 0.8770
O 1.8471 0.0335 1.2446
C 0.7528 -0.0056 1.7810

Structure: C[Si](C)(C)[C@H](O)/C=C\C(=O)Cc1ccccc1

30
C8H16O4SSi
C -1.2120 -0.9754 -0.7380
H 3.2502 -0.0366 -1.3710
O -2.4754 0.7347 3.1789
H -0.1442 0.4630 -3.9408
H 1.4078 1.4918 0.5524
H 0.1152 -1.2831 4.4369
H 0.8333 -1.4794 -0.3926
O 0.3925 -0.6749 1.7328
C -0.8157 -0.6574 1.6781
H -1.9417 -1.0559 -1.5377
H 0.2704 2.1368 -3.5556
H -1.1653 1.4034 -2.8477
C 0.1912 -1.0947 -1.1882
H -0.2374 1.9219 0.0791
H 0.0973 -2.8100 -2.1346
H 3.1176 1.2459 -2.5746
H -1.0039 -0.2669 5.3965
Si 0.8916 0.6192 -1.7080
C -1.6756 -0.7425 0.5065
C -0.4813 -0.3769 4.4489
C 0.7862 1.8131 -0.2825
C 2.6585 0.3247 -2.2130
H 0.1234 0.4982 4.2346
O 0.2838 -1.8992 -2.3721
H 1.1288 2.7984 -0.6036
H -2.7377 -0.6447 0.6816
S -1.7601 -0.5081 3.2444
O -2.4727 -1.7370 3.4451
C -0.1341 1.2097 -3.1469
H 2.7092 -0.4180 -3.0087

Structure: C[Si](C)(C)[C@H](O)/C=C\C(=O)S(C)(=O)=O

31
C11H16O2SSi
H -2.6936 -1.5341 -1.5191
O -1.0332 0.4839 2.1241
H 2.6414 -0.1394 4.2431
H 0.1009 2.2191 1.9065
C -3.2398 -1.8832 -3.6267
S -1.7881 -0.0513 -4.6787
H -3.2650 -1.6166 -5.8090
C -2.9050 -1.3302 -4.8348
C -0.8894 0.5263 -0.7217
C -1.7478 -0.2293 -2.9698
H 0.6166 -1.9466 1.9006
C -2.5733 -1.2481 -2.5522
H 0.5881 1.9691 -0.4782
H 3.1117 2.2097 1.4655
H -1.8583 0.9096 1.8752
H 2.3737 -2.0527 1.7470
C 1.7621 0.3935 3.8785
H 1.8371 1.4295 4.2118
C 0.0366 1.1979 1.5064
H 3.0255 1.0717 0.1187
O -0.1801 1.4923 -2.7674
Si 1.6395 0.2898 2.0229
C 3.0787 1.1507 1.2052
H 1.3966 -1.5353 0.3712
C -0.0715 1.2735 0.0309
C 1.4940 -1.4768 1.4558
H 0.8796 -0.0472 4.3422
H -3.9300 -2.7043 -3.5148
H 4.0216 0.7040 1.5244
H -1.5507 -0.1952 -0.2636
C -0.8779 0.6695 -2.1940

Structure: C[Si](C)(C)[C@H](O)/C=C/C(=O)c1cccs1

31
C11H16O2SSi
H 0.4279 -2.4088 0.1051
C 0.6170 -1.3638 -0.1241
C -1.8620 0.4863 -4.9999
H -0.0524 1.9953 1.6858
H -1.3272 0.8278 1.3530
H -2.1197 2.5800 -5.6218
C -0.1085 0.5018 -1.6746
C 1.9041 0.2624 3.6784
O 2.3034 0.3794 0.3889
H -1.0967 1.4325 2.9958
H 2.5698 -0.5650 3.9277
C -1.2992 -0.1561 -3.8733
C -1.7691 1.8511 -4.9104
O 0.3432 1.4682 -1.0612
C -0.0639 -0.8826 -1.1855
H -2.3115 -0.0300 -5.8331
H 2.2682 -1.4886 1.1380
H 2.5089 1.0673 3.2613
H -0.6885 -1.5835 -1.7209
S -1.0000 2.3593 -3.4776
H 0.3376 -2.6164 3.2178
C 1.5417 -0.7257 0.8398
C -0.5770 1.1279 2.0856
H 1.6868 0.9844 -0.0564
H -1.1177 -2.0554 2.3887
C -0.3264 -1.7614 3.0796
H -1.2605 -1.2271 -3.7520
H 1.4488 0.6177 4.6039
H -0.7916 -1.5480 4.0435
Si 0.6042 -0.2642 2.4534
C -0.7896 0.7350 -2.9554

Structure: C[Si](C)(C)[C@H](O)/C=C\C(=O)c1cccs1